## Computed geometry (isolated molecules, Å, at the energy minimum)

### OB(O)c1ccc(F)nc1S, C5H5BFNO2S

Rotational constants (GHz): 1.476, 0.722, 0.490

16
OB(O)c1ccc(F)nc1S C5H5BFNO2S
S -0.5817 1.3019 2.2447
H 0.4426 -1.5239 -1.6204
H -0.7964 2.6019 2.0223
C 0.0965 -0.3279 0.1230
O 1.0238 -2.6088 0.5031
H -0.5511 0.1590 -3.2023
C 0.0406 -0.5898 -1.2545
B 0.8168 -1.3760 1.0445
N -0.9908 1.7943 -0.3062
F -1.4845 2.4287 -2.3883
H 1.1514 -0.2461 2.6161
C -0.5011 0.3245 -2.1383
C -0.4671 0.8884 0.5276
C -0.9794 1.5003 -1.5803
H 1.5017 -3.1813 1.1070
O 1.2788 -1.1453 2.3022

### CC(=O)N[C@H]1O[C@H]1N(C)C, C6H12N2O2

Rotational constants (GHz): 2.619, 0.716, 0.648

22
CC(=O)N[C@H]1O[C@H]1N(C)C C6H12N2O2
N -0.8227 0.9503 0.8165
H 1.0954 1.0472 1.6428
H -0.2321 1.0681 2.8126
C 0.0954 1.4300 1.8403
O -0.9729 0.7460 -1.5782
N 0.6573 -0.8377 -0.7444
H 1.1179 0.7524 -2.0123
C -0.3639 1.3833 -0.4656
H 2.2420 -3.6916 -1.1785
H -2.2298 2.5261 1.0817
H 0.1097 -1.0974 0.0599
H 1.3893 -3.0983 0.2677
H -2.5325 1.0425 2.0079
H 0.4763 -3.6851 -1.1258
C -2.1783 1.4286 1.0542
C 0.4000 0.4393 -1.2701
C 1.3608 -1.7798 -1.4483
O 1.9239 -1.5266 -2.4942
H -2.8279 1.0647 0.2624
C 1.3742 -3.1493 -0.8191
H 0.1421 2.5275 1.8782
H -0.2240 2.4600 -0.5877

### CC(=O)[C@H]1NC(=O)[C@@H]1CC#N, C7H8N2O2

Rotational constants (GHz): 1.238, 1.065, 0.616

19
CC(=O)[C@H]1NC(=O)[C@@H]1CC#N C7H8N2O2
H 0.8915 1.9812 -0.6840
H 1.0545 -0.8290 -0.7702
C -0.8453 0.0114 0.0298
C 1.9352 0.3152 1.5569
C -0.6173 -2.0657 -0.0661
C -0.0834 2.1564 -1.1390
C -0.8950 0.8939 -1.2018
N -1.6700 -1.1871 -0.0316
H 0.5292 -1.0648 2.2445
C 1.1963 -0.9363 1.3917
H -2.5953 -1.2933 -0.4155
H -0.6047 2.8753 -0.5048
H 1.8948 -1.7719 1.3892
C 0.4011 -0.9209 0.0966
N 2.4766 1.3340 1.6347
H 0.0256 2.5738 -2.1346
O -1.5623 0.5747 -2.1586
O -0.5363 -3.2572 -0.1685
H -0.9951 0.6104 0.9313

### C=CC/C=C\C(=C)c1cccs1, C11H12S

Rotational constants (GHz): 2.311, 0.383, 0.348

24
C=CC/C=C\C(=C)c1cccs1 C11H12S
H 1.5990 1.0411 -0.7585
C -1.9900 3.2092 0.6854
C 1.5412 -3.7635 -1.7739
C -1.8644 2.3196 1.6692
C 0.7196 -1.5608 -0.9891
C 0.6997 0.8016 -0.2015
H 3.4267 -3.5225 -0.7545
C 1.9879 -1.8511 -0.5509
H -1.1406 0.3223 1.6949
C -1.3969 -0.3052 -0.8784
C -0.0674 -0.3602 -0.6933
C -0.7397 1.3310 1.8149
C 0.3999 1.5463 0.8698
S 0.1111 -2.8429 -1.9700
H 1.6322 -4.7264 -2.2465
H -1.9524 -1.1678 -1.2224
H -1.2552 3.2852 -0.1049
H -1.9427 0.6093 -0.6976
H 1.0505 2.3849 1.0928
H -2.8362 3.8797 0.6487
H -0.3634 1.3953 2.8399
C 2.4578 -3.1151 -0.9973
H -2.6273 2.2739 2.4384
H 2.5505 -1.1840 0.0847

### C[C@H](OO)c1ccc(F)cc1, C8H9FO2

Rotational constants (GHz): 2.338, 0.606, 0.591

20
C[C@H](OO)c1ccc(F)cc1 C8H9FO2
C 1.9889 0.9578 -1.2592
H 2.1779 -0.6701 0.1428
H -1.2352 0.1281 3.2346
C -2.2736 0.4127 1.3909
C -1.1545 0.1530 2.1584
H 0.0334 -2.4818 -1.0286
H 1.2816 1.3161 -2.0054
H -3.1322 0.6484 -0.5515
F -3.4458 0.6344 2.0072
H 2.1354 1.7420 -0.5194
C 1.4524 -0.2864 -0.5778
H 0.9360 -0.3061 2.0900
C 0.1365 -0.0506 0.1193
H -0.9606 0.2342 -1.7030
C 0.0517 -0.0851 1.5073
O 1.3185 -1.2396 -1.6297
C -1.0151 0.2141 -0.6227
O 0.9986 -2.5083 -1.0151
H 2.9374 0.7423 -1.7459
C -2.2312 0.4451 0.0077

### COCc1cc([SiH3])no1, C5H9NO2Si

Rotational constants (GHz): 3.973, 0.609, 0.535

18
COCc1cc([SiH3])no1 C5H9NO2Si
H 0.3742 -3.8322 -2.8890
H 0.6890 2.8364 2.6806
C -0.0462 -0.3928 0.5066
N 0.0227 -2.4817 -0.2579
H -1.0713 0.4805 2.1484
C 0.0633 -0.2956 -0.8379
H 1.4146 -1.7885 -3.6634
O -0.0801 1.8900 1.0052
H -1.0847 2.8501 2.5433
Si 0.2385 -2.3728 -2.9934
O -0.0739 -1.6779 0.8871
H 0.1108 0.6053 -1.4199
C 0.1032 -1.6553 -1.2753
C -0.1485 2.9070 1.9809
H 0.6913 0.4727 2.2989
H -0.1005 3.8564 1.4578
H -0.9669 -2.0192 -3.7647
C -0.1355 0.6176 1.5929